## Computed reaction thermochemistry (gas phase, 298.15 K, machine-learned potential, ±2 kJ/mol)

reaction	type	ΔH (kJ/mol)	Gibbs energy of reaction (kJ/mol)
COCC(C)OC(C)=O + methane (C) = CC(=O)OC(C)C + dimethyl ether (COC)	exchange of groups with methane	17.2	11.6
COCC(C)OC(C)=O + chlorine (ClCl) = COCC(C)OC(=O)CCl + hydrogen chloride (Cl)	chlorination of a saturated carbon	-96.6	-92.4
COCC(C)OC(C)=O + water (O) = acetic acid (CC(=O)O) + COCC(C)O	hydrolysis of the C(=O)-O bond	5.9	1.6
COCC(C)OC(C)=O + chlorine (ClCl) = CC(=O)OC(C)COCCl + hydrogen chloride (Cl)	chlorination of a saturated carbon	-135.7	-131.2
CC(=CBr)C(C)(C)C + methane (C) = CC(C)=CBr + isobutane (CC(C)C)	exchange of groups with methane	9.3	0.0
CC(=CBr)C(C)(C)C + 1,3-butadiene (C=CC=C) = CC(C)(C)C1(C)CC=CCC1Br	Diels-Alder reaction with 1,3-butadiene	-144.6	-74.7
CC(=CBr)C(C)(C)C + hydrogen chloride (Cl) = CC(C)(C)C(C)(Cl)CBr	addition of hydrogen chloride to the C=C bond	-54.4	-6.1
CC(=CBr)C(C)(C)C + chlorine (ClCl) = CC(C)(C)C(=CBr)CCl + hydrogen chloride (Cl)	chlorination of a saturated carbon	-111.0	-106.3
CC(=CBr)C(C)(C)C + hydrogen bromide (Br) = CC(C(Br)Br)C(C)(C)C	addition of hydrogen bromide to the C=C bond	-42.8	6.0
CC(=CBr)C(C)(C)C + bromine (BrBr) = CC(C)(C)C(C)(Br)C(Br)Br	addition of bromine to the C=C bond	-73.0	-18.2
CC(=CBr)C(C)(C)C + hydrogen ([H][H]) = CC(CBr)C(C)(C)C	hydrogenation of the C=C bond	-116.2	-78.7
CC(=CBr)C(C)(C)C + water (O) = CC(C)(C)C(C)(O)CBr	addition of water to the C=C bond	-49.4	0.8
FC(F)C1CCOCC1 + methane (C) = CC1CCOCC1 + FCF	exchange of groups with methane	46.6	39.9
FC(F)C1CCOCC1 + chlorine (ClCl) = FC(F)C1CCOCC1Cl + hydrogen chloride (Cl)	chlorination of a saturated carbon	-126.8	-124.1
FC(F)C1CCOCC1 + chlorine (ClCl) = FC(F)C1(Cl)CCOCC1 + hydrogen chloride (Cl)	chlorination of a saturated carbon	-124.1	-119.3
NCCC(N)O + methane (C) = CCCN + NCO	exchange of groups with methane	43.6	31.2
NCCC(N)O + chlorine (ClCl) = NC(O)CC(N)Cl + hydrogen chloride (Cl)	chlorination of a saturated carbon	-145.2	-143.0
NCCC(N)O + chlorine (ClCl) = NCC(Cl)C(N)O + hydrogen chloride (Cl)	chlorination of a saturated carbon	-121.3	-120.1
NCCC(N)O = NCCC(N)=O + hydrogen ([H][H])	loss of hydrogen from the alcohol	7.7	-30.2
NCCC(N)O = NC=CCN + water (O)	loss of water	54.5	6.3
NCCC(N)O + methane (C) = CCC(N)O + methylamine (CN)	exchange of groups with methane	32.5	21.2
C=CC(N=C=O)C(=C)C + hydrogen chloride (Cl) = C=C(C)C(CCCl)N=C=O	addition of hydrogen chloride to the C=C bond	-67.6	-22.8
C=CC(N=C=O)C(=C)C + hydrogen chloride (Cl) = C=C(C)C(N=C=O)C(C)Cl	addition of hydrogen chloride to the C=C bond	-74.1	-26.5
C=CC(N=C=O)C(=C)C + hydrogen bromide (Br) = C=C(C)C(N=C=O)C(C)Br	addition of hydrogen bromide to the C=C bond	-82.1	-35.5
C=CC(N=C=O)C(=C)C + chlorine (ClCl) = C=CC(Cl)(N=C=O)C(=C)C + hydrogen chloride (Cl)	chlorination of a saturated carbon	-118.6	-115.1
C=CC(N=C=O)C(=C)C + chlorine (ClCl) = C=CC(N=C=O)C(=C)CCl + hydrogen chloride (Cl)	chlorination of a saturated carbon	-115.0	-112.3
C=CC(N=C=O)C(=C)C + water (O) = C=C(C)C(N=C=O)C(C)O	addition of water to the C=C bond	-61.1	-13.4
C=CC(N=C=O)C(=C)C + hydrogen ([H][H]) = C=CC(N=C=O)C(C)C	hydrogenation of the C=C bond	-122.7	-86.4
C=CC(N=C=O)C(=C)C + hydrogen ([H][H]) = C=C(C)C(CC)N=C=O	hydrogenation of the C=C bond	-132.1	-95.9
O=C(O)OCC1CC1 + chlorine (ClCl) = O=C(O)OC(Cl)C1CC1 + hydrogen chloride (Cl)	chlorination of a saturated carbon	-125.1	-123.3
O=C(O)OCC1CC1 + methanol (CO) = COC(=O)OCC1CC1 + water (O)	esterification with methanol	-19.0	-14.5
O=C(O)OCC1CC1 + methylamine (CN) = CNC(=O)OCC1CC1 + water (O)	condensation of the acid with methylamine	-36.6	-35.5
O=C(O)OCC1CC1 + chlorine (ClCl) = O=C(O)OCC1CC1Cl + hydrogen chloride (Cl)	chlorination of a saturated carbon	-116.7	-114.4
O=C(O)OCC1CC1 + water (O) = O=C(O)O + hydroxymethylcyclopropane (OCC1CC1)	hydrolysis of the C(=O)-O bond	17.7	13.8
O=C(O)OCC1CC1 + hydrogen ([H][H]) = CCCCOC(=O)O	opening of the three-membered ring with hydrogen	-151.3	-120.0
O=C(O)OCC1CC1 + hydrogen ([H][H]) = CC(C)COC(=O)O	opening of the three-membered ring with hydrogen	-158.7	-126.1
O=C(O)OCC1CC1 + methane (C) = methylcyclopropane (CC1CC1) + COC(=O)O	exchange of groups with methane	24.1	14.9
C=CCC#CCCO + water (O) = CC(O)CC#CCCO	addition of water to the C=C bond	-58.3	-11.3
C=CCC#CCCO + hydrogen ([H][H]) = C=CCC=CCCO	hydrogenation of the C#C bond to C=C	-161.5	-122.7
C=CCC#CCCO + hydrogen chloride (Cl) = CC(Cl)CC#CCCO	addition of hydrogen chloride to the C=C bond	-76.0	-29.3
C=CCC#CCCO + water (O) = OCCC#CCCCO	addition of water to the C=C bond	-40.3	9.0
C=CCC#CCCO + bromine (BrBr) = OCCC#CCC(Br)CBr	addition of bromine to the C=C bond	-129.1	-78.1
C=CCC#CCCO + hydrogen bromide (Br) = OCCC#CCCCBr	addition of hydrogen bromide to the C=C bond	-73.9	-27.7
C=CCC#CCCO + 1,3-butadiene (C=CC=C) = OCCC#CCC1CC=CCC1	Diels-Alder reaction with 1,3-butadiene	-169.4	-106.3
C=CCC#CCCO + methane (C) = C=CCC#CCC + methanol (CO)	exchange of groups with methane	29.0	19.2
CC(C)CNCCN + methane (C) = isobutane (CC(C)C) + CNCCN	exchange of groups with methane	19.3	13.8
CC(C)CNCCN + chlorine (ClCl) = CC(C)C(Cl)NCCN + hydrogen chloride (Cl)	chlorination of a saturated carbon	-150.7	-146.6
CC(C)CNCCN + methane (C) = propane (CCC) + CCNCCN	exchange of groups with methane	17.7	9.9
CC(C)CNCCN + chlorine (ClCl) = CC(CCl)CNCCN + hydrogen chloride (Cl)	chlorination of a saturated carbon	-123.0	-119.5